**Conformers, computed (gas phase, atoms numbered as in the SMILES, hydrogens last, machine-learned potential, ±0.4 kJ/mol)**

**CNc1cc(/N=N/c2ccccc2)ccc1S(N)(=O)=O**

conformer,shape,energy above the lowest (kJ/mol)
1,C1-N2-C3-C4 10°; C4-C5-N6-N7 2°; N6-N7-C8-C9 1°; C15-C16-S17-N18 112°; C16-S17-N18-H33 58°; hydrogen bond N2-H···O19 2.04 Å,0.0
2,C1-N2-C3-C4 -10°; C4-C5-N6-N7 -180°; N6-N7-C8-C9 1°; C15-C16-S17-N18 -111°; C16-S17-N18-H33 69°; hydrogen bond N2-H···O20 2.03 Å,1.3
3,C1-N2-C3-C4 -10°; C4-C5-N6-N7 -7°; N6-N7-C8-C9 -5°; C15-C16-S17-N18 -107°; C16-S17-N18-H33 -130°; hydrogen bond N2-H···O20 2.01 Å,7.0
4,C1-N2-C3-C4 9°; C4-C5-N6-N7 -175°; N6-N7-C8-C9 6°; C15-C16-S17-N18 107°; C16-S17-N18-H33 134°; hydrogen bond N2-H···O19 2.02 Å,7.7

**C=COC/C=C/SC**

conformer,shape,energy above the lowest (kJ/mol)
1,C1-C2-O3-C4 -1°; C2-O3-C4-C5 -177°; O3-C4-C5-C6 -127°; C5-C6-S7-C8 -150°,0.0
2,C1-C2-O3-C4 0°; C2-O3-C4-C5 -180°; O3-C4-C5-C6 0°; C5-C6-S7-C8 179°,1.7
3,C1-C2-O3-C4 -1°; C2-O3-C4-C5 77°; O3-C4-C5-C6 -134°; C5-C6-S7-C8 -147°,2.9
4,C1-C2-O3-C4 1°; C2-O3-C4-C5 -80°; O3-C4-C5-C6 -124°; C5-C6-S7-C8 -151°,3.9
5,C1-C2-O3-C4 8°; C2-O3-C4-C5 -83°; O3-C4-C5-C6 -3°; C5-C6-S7-C8 180°,4.4